## Isomers of C4H3F2NO (computed, gas phase, 298.15 K, ±0.016 eV)

isomer	ΔH relative to the lowest isomer listed (eV)
FC(F)c1cocn1	0.000
FC(F)c1ncco1	0.042
FC(F)c1cnco1	0.080
N#CC(=O)CC(F)F	0.122
FC(F)c1ccon1	0.986
FC(F)c1cnoc1	1.034
FC(F)c1ccno1	1.076
FCc1cc(F)no1	1.383